**Calculated conformers (gas phase, atoms numbered as in the SMILES, hydrogens last, machine-learned potential, ±0.1 kcal/mol)**

C#C[C@H]1CNCCC[C@H]1CC/C=N\O:

| conformer | shape | ΔE (kcal/mol) |
| --- | --- | --- |
| 1 | C8-C9-C10-C11 -172°; C9-C10-C11-C12 64°; C10-C11-C12-N13 -103°; C12-N13-O14-H32 -177° | 0.00 |
| 2 | C8-C9-C10-C11 -73°; C9-C10-C11-C12 -67°; C10-C11-C12-N13 103°; C12-N13-O14-H32 177° | 0.27 |
| 3 | C8-C9-C10-C11 -164°; C9-C10-C11-C12 175°; C10-C11-C12-N13 -83°; C12-N13-O14-H32 -179° | 0.64 |
| 4 | C8-C9-C10-C11 -75°; C9-C10-C11-C12 175°; C10-C11-C12-N13 -83°; C12-N13-O14-H32 -179° | 1.21 |
| 5 | C8-C9-C10-C11 72°; C9-C10-C11-C12 180°; C10-C11-C12-N13 -82°; C12-N13-O14-H32 -178° | 1.32 |

COC[C@@H]1CC[C@H]([C@H]2CO2)CC1:

| conformer | shape | ΔE (kcal/mol) |
| --- | --- | --- |
| 1 | C1-O2-C3-C4 180°; O2-C3-C4-C5 -59°; C6-C7-C8-C9 93°; C3 on C4 axial; C8 on C7 equatorial | 0.00 |
| 2 | C1-O2-C3-C4 -180°; O2-C3-C4-C5 -175°; C6-C7-C8-C9 94°; C3 on C4 equatorial; C8 on C7 axial | 0.12 |
| 3 | C1-O2-C3-C4 -179°; O2-C3-C4-C5 -174°; C6-C7-C8-C9 94°; C3 on C4 axial; C8 on C7 equatorial | 0.12 |
| 4 | C1-O2-C3-C4 179°; O2-C3-C4-C5 -60°; C6-C7-C8-C9 -142°; C3 on C4 axial; C8 on C7 equatorial | 0.62 |
| 5 | C1-O2-C3-C4 -180°; O2-C3-C4-C5 64°; C6-C7-C8-C9 93°; C3 on C4 axial; C8 on C7 equatorial | 1.13 |

Cc1ccc(CC(=O)[C@H](O)P(C)C)cc1:

| conformer | shape | ΔE (kcal/mol) |
| --- | --- | --- |
| 1 | C4-C5-C6-C7 118°; C5-C6-C7-O8 76°; C6-C7-C9-O10 -178°; C7-C9-O10-H24 -1°; C7-C9-P11-C12 169°; hydrogen bond O10-H···O8 1.96 Å | 0.00 |
| 2 | C4-C5-C6-C7 -108°; C5-C6-C7-O8 -125°; C6-C7-C9-O10 -173°; C7-C9-O10-H24 -6°; C7-C9-P11-C12 71°; hydrogen bond O10-H···O8 1.97 Å | 0.30 |
| 3 | C4-C5-C6-C7 -101°; C5-C6-C7-O8 -124°; C6-C7-C9-O10 -173°; C7-C9-O10-H24 -6°; C7-C9-P11-C12 172°; hydrogen bond O10-H···O8 1.97 Å | 0.31 |
| 4 | C4-C5-C6-C7 -129°; C5-C6-C7-O8 -117°; C6-C7-C9-O10 -170°; C7-C9-O10-H24 -9°; C7-C9-P11-C12 175°; hydrogen bond O10-H···O8 1.95 Å | 3.54 |

FC(F)(F)c1nc(Cc2ccccc2)co1:

| conformer | shape | ΔE (kcal/mol) |
| --- | --- | --- |
| 1 | F1-C2-C5-N6 -122°; N6-C7-C8-C9 -180°; C7-C8-C9-C10 -91° | 0.00 |
| 2 | F1-C2-C5-N6 -120°; N6-C7-C8-C9 70°; C7-C8-C9-C10 -72° | 0.90 |
| 3 | F1-C2-C5-N6 2°; N6-C7-C8-C9 67°; C7-C8-C9-C10 102° | 0.93 |
| 4 | F1-C2-C5-N6 -131°; N6-C7-C8-C9 -76°; C7-C8-C9-C10 -117° | 0.99 |

C[Si](C)(C)[C@H]1NCC[C@H]2N[C@H](OC(=O)c3ccccc3)CC[C@H]21:

| conformer | shape | ΔE (kcal/mol) |
| --- | --- | --- |
| 1 | C1-Si2-C5-N6 72°; N10-C11-O12-C13 158°; C11-O12-C13-O14 1°; O12-C13-C15-C16 177°; Si2 on C5 equatorial; N10 on C9 equatorial; C22 on C23 axial; C8 on C9 axial; O12 on C11 equatorial; C5 on C23 equatorial | 0.00 |
| 2 | C1-Si2-C5-N6 -167°; N10-C11-O12-C13 159°; C11-O12-C13-O14 1°; O12-C13-C15-C16 0°; Si2 on C5 equatorial; N10 on C9 equatorial; C22 on C23 axial; C8 on C9 axial; O12 on C11 equatorial; C5 on C23 equatorial | 0.27 |
| 3 | C1-Si2-C5-N6 74°; N10-C11-O12-C13 -67°; C11-O12-C13-O14 -5°; O12-C13-C15-C16 -179°; Si2 on C5 equatorial; N10 on C9 equatorial; C22 on C23 axial; C8 on C9 axial; O12 on C11 equatorial; C5 on C23 equatorial | 4.61 |
| 4 | C1-Si2-C5-N6 66°; N10-C11-O12-C13 161°; C11-O12-C13-O14 1°; O12-C13-C15-C16 -1° | 5.71 |

C[Si](C)(C)[C@H]1NCC[C@H]2N[C@H](OC(=O)c3ccccc3)CC[C@@H]21:

| conformer | shape | ΔE (kcal/mol) |
| --- | --- | --- |
| 1 | C1-Si2-C5-N6 -86°; N10-C11-O12-C13 68°; C11-O12-C13-O14 1°; O12-C13-C15-C16 0°; Si2 on C5 equatorial; N10 on C9 equatorial; C22 on C23 equatorial; C8 on C9 equatorial; O12 on C11 axial; C5 on C23 equatorial | 0.00 |
| 2 | C1-Si2-C5-N6 158°; N10-C11-O12-C13 157°; C11-O12-C13-O14 1°; O12-C13-C15-C16 179°; Si2 on C5 equatorial; N10 on C9 equatorial; C22 on C23 equatorial; C8 on C9 equatorial; O12 on C11 axial; C5 on C23 equatorial | 1.69 |
| 3 | C1-Si2-C5-N6 41°; N10-C11-O12-C13 155°; C11-O12-C13-O14 1°; O12-C13-C15-C16 178°; Si2 on C5 equatorial; N10 on C9 equatorial; C22 on C23 equatorial; C8 on C9 equatorial; O12 on C11 axial; C5 on C23 equatorial | 1.71 |
| 4 | C1-Si2-C5-N6 -87°; N10-C11-O12-C13 154°; C11-O12-C13-O14 0°; O12-C13-C15-C16 180°; Si2 on C5 equatorial; N10 on C9 equatorial; C22 on C23 equatorial; C8 on C9 equatorial; O12 on C11 axial; C5 on C23 equatorial | 5.57 |
| 5 | C1-Si2-C5-N6 -81°; N10-C11-O12-C13 155°; C11-O12-C13-O14 0°; O12-C13-C15-C16 3°; Si2 on C5 equatorial; N10 on C9 equatorial; C22 on C23 equatorial; C8 on C9 equatorial; O12 on C11 axial; C5 on C23 equatorial | 5.60 |